Enthalpies of isomers (calculated, isolated molecules, 298.15 K, machine-learned potential, ±0.012 eV)

C9H17NO:

| isomer | ΔH relative to the lowest isomer listed (eV) |
| --- | --- |
| C1CN[C@H]2CCCOC[C@H]2C1 | 0.093 |
| C1CN[C@H]2CCCOC[C@@H]2C1 | 0.000 |

C4H8BrF:

| isomer | ΔH relative to the lowest isomer listed (eV) |
| --- | --- |
| CCC[C@H](F)Br | 0.069 |
| CC[C@H](F)CBr | 0.000 |

C13H12OS:

| isomer | ΔH relative to the lowest isomer listed (eV) |
| --- | --- |
| C(=C\c1cccs1)/OCc1ccccc1 | 0.015 |
| C(=C/c1cccs1)/OCc1ccccc1 | 0.000 |

C18H28N2:

| isomer | ΔH relative to the lowest isomer listed (eV) |
| --- | --- |
| C[C@H](c1ccncc1)[C@H]1CC[C@H]2NCCCCC[C@@H]2C1 | 0.244 |
| C[C@H](c1ccncc1)[C@@H]1CC[C@H]2NCCCCC[C@H]2C1 | 0.055 |
| C[C@H](c1ccncc1)[C@H]1CC[C@@H]2NCCCCC[C@H]2C1 | 0.026 |
| C[C@H](c1ccncc1)[C@H]1CC[C@@H]2NCCCCC[C@@H]2C1 | 0.000 |